Reaction enthalpies from bond strengths, computed (isolated molecules, 298.15 K, bond dissociation enthalpies in kJ/mol, machine-learned potential, ±2 kJ/mol)

C#CCSC + chloromethane, CCl -> C#CCSCC + hydrogen chloride, Cl: ΔH -34.2 kJ/mol
  broken: C-H in C#CCSC 395.9, C-Cl in chloromethane, CCl 349.7
  formed: C-C in C#CCSCC 348.7, H-Cl in hydrogen chloride, Cl 431.1

CC(C)(C)N1CCC(C(F)(F)F)CC1 + chloromethane, CCl -> methane, C + CC(C)(C)N1CCC(Cl)(C(F)(F)F)CC1: ΔH -16.1 kJ/mol
  broken: H-C in CC(C)(C)N1CCC(C(F)(F)F)CC1 417.1, C-Cl in chloromethane, CCl 349.7
  formed: H-C in methane, C 438.0, C-Cl in CC(C)(C)N1CCC(Cl)(C(F)(F)F)CC1 344.9

CC(=O)Oc1cnc(CN)cn1 + hydrogen peroxide, OO -> hydroxylamine, NO + CC(=O)Oc1cnc(CO)cn1: ΔH -91.9 kJ/mol
  broken: N-C in CC(=O)Oc1cnc(CN)cn1 312.4, O-O in hydrogen peroxide, OO 209.5
  formed: N-O in hydroxylamine, NO 265.9, C-O in CC(=O)Oc1cnc(CO)cn1 347.9

NCCCCCF + chloromethane, CCl -> methane, C + NCC(Cl)CCCF: ΔH -37.9 kJ/mol
  broken: H-C in NCCCCCF 414.3, C-Cl in chloromethane, CCl 349.7
  formed: H-C in methane, C 438.0, C-Cl in NCC(Cl)CCCF 363.9

CCC(=O)Cl + hydrogen, [H][H] -> hydrogen chloride, Cl + propanal, CCC=O: ΔH -14.8 kJ/mol
  broken: Cl-C in CCC(=O)Cl 354.6, H-H in hydrogen, [H][H] 435.4
  formed: Cl-H in hydrogen chloride, Cl 431.1, C-H in propanal, CCC=O 373.7